# Geometry, computed (gas phase, Å, at the energy minimum)

## C[C@@H]1CNC[C@@H]2CC[C@H]21, C8H15N

24
C8H15N
C -2.0946 1.4486 -0.3137
C -0.9819 0.6849 0.3840
C 0.1609 1.6283 0.7953
N 1.2756 0.9238 1.4381
C 1.9433 -0.0743 0.5899
C 0.8462 -1.0467 0.2411
C 0.7521 -2.1562 -0.8251
C -0.7441 -1.7396 -0.9812
C -0.2997 -0.3480 -0.4805
H -2.5362 2.1985 0.3435
H -2.8875 0.7730 -0.6345
H -1.7134 1.9602 -1.1994
H -1.3698 0.2006 1.2849
H 0.4818 2.1631 -0.1143
H -0.2069 2.3754 1.5000
H 1.9470 1.6011 1.7703
H 2.7560 -0.5203 1.1639
H 2.3649 0.3589 -0.3298
H 0.4520 -1.4516 1.1777
H 1.3140 -1.9040 -1.7249
H 0.9760 -3.1779 -0.5274
H -1.2022 -1.8169 -1.9647
H -1.3635 -2.2532 -0.2454
H 0.1300 0.1724 -1.3478

Rotational constants (GHz): 2.123, 1.717, 1.024

## C[C@@H]1CNC[C@H]2CCCC[C@@]21OCc1ccccn1, C16H24N2O

43
C16H24N2O
C -3.3197 -1.1624 0.5025
C -1.8081 -1.1455 0.7200
C -1.4641 -0.9871 2.2066
N -1.7604 0.3327 2.7522
C -1.1000 1.3831 1.9854
C -1.3828 1.3374 0.4847
C -0.6183 2.4194 -0.2732
C -0.8988 2.3681 -1.7721
C -0.6284 0.9786 -2.3424
C -1.4203 -0.0748 -1.5754
C -1.0758 -0.0564 -0.0854
O 0.3439 -0.1938 0.1040
C 0.9514 -1.3714 -0.3654
C 2.4461 -1.2071 -0.3223
C 3.0553 -0.0918 0.2441
C 4.4425 -0.0263 0.2478
C 5.1654 -1.0701 -0.3119
C 4.4628 -2.1407 -0.8516
N 3.1316 -2.2198 -0.8625
H -3.5792 -1.3990 -0.5275
H -3.7837 -0.2076 0.7501
H -3.7717 -1.9239 1.1390
H -1.4277 -2.1159 0.3857
H -2.0047 -1.7332 2.7910
H -0.3975 -1.1664 2.3525
H -2.7612 0.4869 2.7428
H -0.0242 1.2861 2.1467
H -1.4029 2.3515 2.3869
H -2.4544 1.5118 0.3349
H 0.4511 2.2857 -0.0965
H -0.8915 3.3986 0.1273
H -1.9479 2.6254 -1.9492
H -0.2981 3.1154 -2.2927
H 0.4392 0.7573 -2.2745
H -0.8977 0.9453 -3.3991
H -2.4861 0.1396 -1.6770
H -1.2662 -1.0721 -1.9939
H 0.6847 -2.2388 0.2479
H 0.6668 -1.6005 -1.3955
H 2.4460 0.6926 0.6648
H 4.9490 0.8247 0.6810
H 6.2452 -1.0616 -0.3323
H 4.9904 -2.9741 -1.2976

Rotational constants (GHz): 0.622, 0.245, 0.228

## C[C@@H]1CNC[C@H]2CCCC[C@]21OCc1ccccn1, C16H24N2O

43
C16H24N2O
C -1.6023 1.6410 0.8999
C -1.9378 0.2867 0.2818
C -2.9171 -0.4247 1.2286
N -2.8311 -1.8634 1.0653
C -1.5817 -2.3518 1.6411
C -0.3797 -1.4785 1.2250
C 0.8537 -2.3513 0.9774
C 0.7134 -3.1951 -0.2871
C 0.3843 -2.3257 -1.4958
C -0.8507 -1.4647 -1.2408
C -0.6867 -0.5958 0.0072
O 0.4840 0.2293 -0.1195
C 0.5725 0.9988 -1.2947
C 1.5507 2.1220 -1.0865
C 2.1545 2.3614 0.1437
C 3.0490 3.4186 0.2474
C 3.3027 4.1957 -0.8736
C 2.6448 3.8777 -2.0561
N 1.7868 2.8638 -2.1741
H -1.0636 2.3019 0.2262
H -2.5255 2.1440 1.1932
H -0.9941 1.5126 1.7957
H -2.4478 0.4439 -0.6726
H -2.6872 -0.1202 2.2631
H -3.9340 -0.0956 1.0164
H -3.6137 -2.3174 1.5144
H -1.6169 -2.3669 2.7393
H -1.4333 -3.3793 1.3099
H -0.1527 -0.7891 2.0430
H 1.0154 -2.9947 1.8462
H 1.7284 -1.7073 0.8841
H -0.0763 -3.9395 -0.1584
H 1.6357 -3.7512 -0.4614
H 1.2415 -1.6858 -1.7154
H 0.2196 -2.9502 -2.3752
H -1.7302 -2.0916 -1.0910
H -1.0621 -0.8290 -2.1036
H 0.9150 0.4015 -2.1447
H -0.3939 1.4278 -1.5761
H 1.9208 1.7247 0.9823
H 3.5392 3.6300 1.1875
H 3.9919 5.0266 -0.8403
H 2.8146 4.4612 -2.9519

Rotational constants (GHz): 0.743, 0.228, 0.206

## C[C@@H]1CNCC[C@@H](/C=C/[C@@H]2CCCC[C@@]2(CN)S(C)(=O)=O)C1, C17H32N2O2S

54
C17H32N2O2S
C 0.5287 -0.6076 -3.9487
C -0.9687 -0.3183 -3.9298
C -1.2391 0.9709 -4.7169
N -2.5134 1.6424 -4.5067
C -2.5329 2.5701 -3.3853
C -2.4576 1.9929 -1.9721
C -1.3047 1.0150 -1.7247
C -1.1987 0.6927 -0.2664
C -0.0986 0.8442 0.4691
C 0.0080 0.4167 1.9033
C 0.3671 1.6089 2.8014
C 0.4545 1.2237 4.2712
C 1.4387 0.0804 4.4686
C 1.0518 -1.1206 3.6098
C 0.9979 -0.7657 2.1179
C 2.3818 -0.4591 1.5330
N 3.3792 -1.4639 1.9071
S 0.2815 -2.1919 1.2153
C 0.9976 -3.6524 1.9097
O -1.1258 -2.2297 1.5175
O 0.7065 -2.1347 -0.1580
C -1.5109 -0.3012 -2.4981
H 0.7483 -1.5771 -3.5035
H 1.0717 0.1497 -3.3791
H 0.9179 -0.5984 -4.9681
H -1.4733 -1.1390 -4.4499
H -0.4596 1.7010 -4.4817
H -1.1286 0.7455 -5.7809
H -3.2727 0.9775 -4.4441
H -3.4376 3.1761 -3.4645
H -1.6916 3.2519 -3.5341
H -2.3792 2.8308 -1.2729
H -3.3943 1.4768 -1.7365
H -0.3628 1.4803 -2.0363
H -2.0706 0.2254 0.1866
H 0.7853 1.2844 0.0137
H -0.9718 0.0496 2.2176
H 1.3125 2.0528 2.4776
H -0.3970 2.3727 2.6510
H 0.7436 2.0867 4.8721
H -0.5326 0.9065 4.6194
H 1.4702 -0.2239 5.5155
H 2.4469 0.4187 4.2099
H 1.7538 -1.9380 3.7711
H 0.0633 -1.4726 3.9175
H 2.6652 0.5505 1.8423
H 2.2977 -0.4575 0.4488
H 4.1565 -1.4258 1.2628
H 3.7564 -1.2693 2.8253
H 0.6439 -3.7927 2.9259
H 0.6310 -4.4519 1.2692
H 2.0785 -3.5666 1.8590
H -2.5819 -0.5219 -2.5014
H -1.0322 -1.1150 -1.9495

Rotational constants (GHz): 0.462, 0.146, 0.128

## C[C@@H]1CNCC[C@@H](/N=N/c2ccsc2N(C)C)C1, C13H22N4S

40
C13H22N4S
C -0.8647 3.8846 -1.4539
C -1.5337 2.5744 -1.0518
C -3.0405 2.8210 -0.8948
N -3.9218 1.6784 -0.7251
C -3.5870 0.7535 0.3472
C -2.3385 -0.1019 0.1151
C -1.0021 0.5464 0.4885
N 0.0262 -0.1089 -0.3285
N 0.7328 -0.9000 0.3349
C 1.7114 -1.5706 -0.4166
C 1.9348 -1.4260 -1.8214
C 2.8936 -2.2611 -2.2900
S 3.5723 -3.2268 -1.0349
C 2.5301 -2.5269 0.1662
N 2.5921 -2.9511 1.4797
C 2.6198 -1.9133 2.5051
C 3.5215 -4.0285 1.7575
C -0.9096 2.0511 0.2433
H 0.2044 3.7459 -1.6108
H -0.9924 4.6340 -0.6694
H -1.2954 4.2857 -2.3714
H -1.3734 1.8413 -1.8486
H -3.1815 3.4844 -0.0341
H -3.3995 3.3677 -1.7690
H -3.9818 1.1654 -1.5952
H -3.4990 1.3265 1.2738
H -4.4409 0.0872 0.4762
H -2.4190 -1.0389 0.6702
H -2.3067 -0.3762 -0.9431
H -0.7827 0.3462 1.5411
H 1.3707 -0.7381 -2.4293
H 3.2360 -2.3876 -3.3025
H 2.4405 -2.3803 3.4714
H 3.5944 -1.4107 2.5317
H 1.8400 -1.1873 2.3129
H 4.5683 -3.7152 1.6495
H 3.3348 -4.8660 1.0886
H 3.3653 -4.3634 2.7801
H 0.1514 2.3124 0.2697
H -1.3703 2.5725 1.0877

Rotational constants (GHz): 0.786, 0.161, 0.150

## C[C@@H]1CNCC[C@H](/N=N/c2ccsc2N(C)C)C1, C13H22N4S

40
C13H22N4S
C -2.6996 -2.4707 2.3914
C -2.7067 -1.7314 1.0570
C -3.2354 -2.6746 -0.0223
N -3.5889 -2.0129 -1.2687
C -2.4767 -1.3860 -1.9787
C -2.1404 -0.0249 -1.3813
C -1.1765 -0.0345 -0.1947
N 0.1936 -0.0587 -0.7227
N 0.9304 0.7951 -0.1816
C 2.2588 0.7853 -0.6391
C 2.7990 -0.0951 -1.6276
C 4.1304 0.0770 -1.8129
S 4.7604 1.3301 -0.8125
C 3.2102 1.6305 -0.0882
N 3.0695 2.5932 0.8940
C 1.9500 3.5177 0.7492
C 4.2878 3.2620 1.3062
C -1.2910 -1.2392 0.7422
H -2.0274 -3.3302 2.3486
H -3.6946 -2.8342 2.6476
H -2.3561 -1.8210 3.1954
H -3.3894 -0.8797 1.1289
H -2.4782 -3.4636 -0.1671
H -4.1406 -3.1587 0.3487
H -4.0260 -2.6914 -1.8767
H -2.7989 -1.2427 -3.0097
H -1.5791 -2.0204 -2.0056
H -1.7027 0.6159 -2.1494
H -3.0803 0.4361 -1.0756
H -1.3068 0.8860 0.3808
H 2.1976 -0.8277 -2.1400
H 4.7933 -0.4669 -2.4634
H 1.8356 4.0670 1.6815
H 1.0407 2.9642 0.5504
H 2.1318 4.2337 -0.0618
H 5.0436 2.5283 1.5786
H 4.6932 3.9131 0.5202
H 4.0691 3.8709 2.1799
H -0.7777 -0.9726 1.6687
H -0.7220 -2.0686 0.3107

Rotational constants (GHz): 0.779, 0.159, 0.148